## Calculated bond lengths and angles (isolated molecules, atoms numbered as in the SMILES, hydrogens last)

### OB(O)[C@@H]1CN[C@H]2COCC[C@H]2C1

bond,length (Å)
O1-B2,1.362
B2-O3,1.364
B2-C4,1.588
C4-C5,1.539
C5-N6,1.456
N6-C7,1.458
C7-C8,1.518
C8-O9,1.418
O9-C10,1.417
C10-C11,1.519
C11-C12,1.528
C12-C13,1.529
C13-C4,1.532
C12-C7,1.538
O1-H14,0.957
O3-H15,0.956
C4-H16,1.098
C5-H17,1.091
C5-H18,1.095
N6-H19,1.013
C7-H20,1.096
C8-H21,1.097
C8-H22,1.088
C10-H23,1.098
C10-H24,1.088
C11-H25,1.092
C11-H26,1.093
C12-H27,1.096
C13-H28,1.095
C13-H29,1.097

angle,value (degrees)
O1-B2-O3,114.4
O1-B2-C4,123.6
O3-B2-C4,122.0
B2-C4-C5,111.5
B2-C4-C13,114.0
C5-C4-C13,108.9
C4-C5-N6,114.8
C5-N6-C7,112.5
N6-C7-C8,109.1
N6-C7-C12,113.8
C8-C7-C12,110.0
C7-C8-O9,111.4
C8-O9-C10,110.7
O9-C10-C11,111.0

### CC(C)(C)CC(C)(C)Cc1ccccc1

bond,length (Å)
C1-C2,1.532
C2-C3,1.527
C2-C4,1.531
C2-C5,1.546
C5-C6,1.543
C6-C7,1.531
C6-C8,1.527
C6-C9,1.554
C9-C10,1.505
C10:C11,1.396
C11:C12,1.391
C12:C13,1.391
C13:C14,1.390
C14:C15,1.391
C15:C10,1.396
C1-H16,1.091
C1-H17,1.091
C1-H18,1.091
C3-H19,1.091
C3-H20,1.089
C3-H21,1.091
C4-H22,1.087
C4-H23,1.091
C4-H24,1.091
C5-H25,1.097
C5-H26,1.093
C7-H27,1.092
C7-H28,1.092
C7-H29,1.087
C8-H30,1.089
C8-H31,1.089
C8-H32,1.092
C9-H33,1.093
C9-H34,1.093
C11-H35,1.082
C12-H36,1.081
C13-H37,1.081
C14-H38,1.081
C15-H39,1.083

angle,value (degrees)
C1-C2-C3,108.0
C1-C2-C4,107.3
C1-C2-C5,105.7
C3-C2-C4,109.3
C3-C2-C5,114.2
C4-C2-C5,111.9
C2-C5-C6,123.9
C5-C6-C7,111.6
C5-C6-C8,113.9
C5-C6-C9,107.3
C7-C6-C8,108.8
C7-C6-C9,105.4
C8-C6-C9,109.5
C6-C9-C10,116.8

### CS(=O)(=O)[C@@H](O)[C@@H]1S[C@@H](F)[C@@H]1CCBr

bond,length (Å)
C1-S2,1.764
S2=O3,1.436
S2=O4,1.435
S2-C5,1.810
C5-O6,1.396
C5-C7,1.523
C7-S8,1.841
S8-C9,1.822
C9-F10,1.372
C9-C11,1.524
C11-C12,1.522
C12-C13,1.513
C13-Br14,1.951
C11-C7,1.554
C1-H15,1.086
C1-H16,1.085
C1-H17,1.088
C5-H18,1.090
O6-H19,0.970
C7-H20,1.087
C9-H21,1.089
C11-H22,1.092
C12-H23,1.090
C12-H24,1.095
C13-H25,1.085
C13-H26,1.086

angle,value (degrees)
C1-S2-O3,108.4
C1-S2-O4,108.9
C1-S2-C5,102.9
O3-S2-O4,120.3
O3-S2-C5,107.3
O4-S2-C5,107.6
S2-C5-O6,110.1
S2-C5-C7,108.3
O6-C5-C7,114.5
C5-C7-S8,112.3
C5-C7-C11,115.5
S8-C7-C11,91.0
C7-S8-C9,77.0
S8-C9-F10,115.1